## Calculated bonds broken and formed (isolated molecules, 298.15 K, bond dissociation enthalpies in kJ/mol, ±3 kJ/mol)

CC(C)c1cccc2ccc(C3CC3)cc12 + OO → CC(O)c1cccc2ccc(C3CC3)cc12 + CO: ΔH -205.3 kJ/mol
  broken: C-C in CC(C)c1cccc2ccc(C3CC3)cc12 313.4, O-O in OO 209.5
  formed: C-O in CC(O)c1cccc2ccc(C3CC3)cc12 344.1, C-O in CO 384.1

O=CCC(CC1CO1)c1ccc([N+](=O)[O-])cc1 + [H][H] → O=[N+]([O-])c1ccc(CCC2CO2)cc1 + CC=O: ΔH -38.7 kJ/mol
  broken: C-C in O=CCC(CC1CO1)c1ccc([N+](=O)[O-])cc1 293.2, H-H in [H][H] 435.4
  formed: C-H in O=[N+]([O-])c1ccc(CCC2CO2)cc1 368.7, C-H in CC=O 398.6

O=CCC=NCC=O + ClCl → O=CCl + O=CCN=CCCl: ΔH -105.9 kJ/mol
  broken: C-C in O=CCC=NCC=O 298.2, Cl-Cl in ClCl 242.0
  formed: C-Cl in O=CCl 347.1, C-Cl in O=CCN=CCCl 299.0

C#CCCC(=O)N(C)CC(=O)O + Cl → O=C(O)Cl + C#CCCC(=O)N(C)C: ΔH 46.9 kJ/mol
  broken: C-C in C#CCCC(=O)N(C)CC(=O)O 352.5, Cl-H in Cl 431.1
  formed: C-Cl in O=C(O)Cl 352.0, C-H in C#CCCC(=O)N(C)C 384.7